Calculated bonds broken and formed (gas phase, 298.15 K, bond dissociation enthalpies in kJ/mol, ±2 kJ/mol)

COCC(C)SC + C (methane) -> CSC (dimethyl sulfide) + CCCOC; broken S-C in COCC(C)SC 304, C-H in C (methane) 438; formed S-C in CSC (dimethyl sulfide) 304, C-H in CCCOC 417; ΔH 742 - 721 = 21 kJ/mol

NCCC=CC=O + BrBr (bromine) -> NCCBr + O=CC=CBr; broken C-C in NCCC=CC=O 433, Br-Br in BrBr (bromine) 192; formed C-Br in NCCBr 302, C-Br in O=CC=CBr 335; ΔH 625 - 637 = -12 kJ/mol